Geometry (calculated, gas phase, Å, at the energy minimum)

25
C13H11N
H 4.405 -2.058 0.778
C -2.415 2.034 0.638
C 1.863 -1.502 -1.405
C 0.946 -0.941 -0.535
H 1.622 -1.631 -2.450
C -2.934 2.013 -0.770
C 4.070 -2.486 -1.830
H -4.491 2.347 -2.148
C 2.509 -1.180 1.279
C 1.255 -0.772 0.819
H -4.867 2.754 -0.386
C 3.116 -1.906 -0.931
C -2.104 0.638 1.123
C -0.908 0.226 1.450
C 3.437 -1.744 0.416
H -3.163 2.486 1.291
H -1.509 2.638 0.697
C -4.162 2.389 -1.121
H 0.633 -0.079 2.794
H -0.024 -0.630 -0.899
C 0.302 -0.178 1.766
H -2.934 -0.059 1.182
N 4.842 -2.954 -2.556
H 2.759 -1.054 2.324
H -2.248 1.648 -1.527

Structure: C=CCC=C=Cc1ccc(C#N)cc1

24
C10H14
C -1.152 0.231 -0.644
C -0.390 3.573 0.672
H 1.953 -2.099 2.163
H -1.279 -3.059 -0.535
H 1.108 1.777 -0.517
C -0.461 0.968 -1.759
C 1.214 -1.658 1.498
H 0.929 2.570 -2.080
C -0.929 -1.025 -0.355
C 0.376 2.144 -1.239
H -0.047 -4.772 0.603
H 0.589 -0.971 2.071
H -1.027 4.346 1.077
C 0.377 -2.718 0.851
H -1.854 0.793 -0.035
C -0.678 -2.284 -0.071
H 1.342 -4.365 1.756
H -1.210 1.347 -2.460
H -1.188 3.698 -1.253
C 0.568 -4.024 1.084
H 0.177 0.276 -2.307
H 1.730 -1.062 0.744
H 0.316 3.105 1.346
C -0.463 3.210 -0.607

Structure: C=CCCC=C=CC(=C)C